# Isomers (calculated, gas phase, 298.15 K)

## C13H11NO (±0.03 eV)

isomer	enthalpy above the lowest of these (eV)
CC(=O)c1cccc(-c2ccccc2)n1	0.000
CC(=O)c1ccc(-c2ccccc2)cn1	0.062
CC(=O)c1ccc(-c2ccccc2)nc1	0.073
O=Cc1cccc(Cc2ccccc2)n1	0.368
O=Cc1ccc(Cc2ccccc2)nc1	0.409
O=Cc1ccc(Cc2ccccc2)cn1	0.438

## C8H11NO2 (±0.009 eV)

isomer	enthalpy above the lowest of these (eV)
CO/C(C)=N/Cc1ccco1	0.000
CO/C(C)=N\Cc1ccco1	0.170

## C10H18O2S (±0.01 eV)

isomer	enthalpy above the lowest of these (eV)
CS(=O)(=O)[C@H]1CC[C@@H]2CCC[C@H]2C1	0.000
CS(=O)(=O)[C@H]1CC[C@H]2CCC[C@H]2C1	0.021
CS(=O)(=O)[C@H]1CC[C@@H]2CCC[C@@H]2C1	0.025
CS(=O)(=O)[C@H]1CC[C@H]2CCC[C@@H]2C1	0.238

## C9H13Cl (±0.009 eV)

isomer	enthalpy above the lowest of these (eV)
C=C(/C=C/C1CCC1)CCl	0.000
C=C(/C=C\C1CCC1)CCl	0.134